# Bond dissociation enthalpies (computed, isolated molecules, 298.15 K, machine-learned potential, ±0.02 eV)

## C=CC(C=C)OC=N

bond  radicals formed         bond dissociation enthalpy (eV)
C-C   [CH]=C + C=C[CH]OC=N    3.626
C-O   C=C[CH]C=C + N=C[O]     2.449
C-O   C=CC([O])C=C + [CH]=N   4.287
C-H   [CH]=CC(C=C)OC=N + [H]  4.836
C-H   C=[C]C(C=C)OC=N + [H]   4.755
C-H   C=C[C](C=C)OC=N + [H]   3.291
C-H   C=CC(C=C)O[C]=N + [H]   4.360
N-H   C=CC(C=C)OC=[N] + [H]   4.276

## C=CC(CC)OC=N

bond  radicals formed          bond dissociation enthalpy (eV)
C-C   [CH]=C + CC[CH]OC=N      4.282
C-C   C=C[CH]OC=N + [CH2]C     3.195
C-C   [CH2]C(C=C)OC=N + [CH3]  3.945
C-O   C=C[CH]CC + N=C[O]       2.959
C-O   C=CC([O])CC + [CH]=N     4.275
C-H   [CH]=CC(CC)OC=N + [H]    4.830
C-H   C=[C]C(CC)OC=N + [H]     4.743
C-H   C=C[C](CC)OC=N + [H]     3.687
C-H   C=CC([CH]C)OC=N + [H]    4.304
C-H   [CH2]CC(C=C)OC=N + [H]   4.406
C-H   C=CC(CC)O[C]=N + [H]     4.360
N-H   C=CC(CC)OC=[N] + [H]     4.282